## Conformers of C#C[C@@H](C)OC(C)=O, computed (gas phase, atoms numbered as in the SMILES, hydrogens last, ±0.004 eV)

conformer,shape,relative energy (eV)
1,C2-C3-O5-C6 155°; C3-O5-C6-C7 180°,0.000
2,C2-C3-O5-C6 80°; C3-O5-C6-C7 -177°,0.004
3,C2-C3-O5-C6 -61°; C3-O5-C6-C7 178°,0.101
4,C2-C3-O5-C6 75°; C3-O5-C6-C7 6°,0.281